**Computed proton affinities (isolated molecules, 298.15 K, ±2 kJ/mol)**

CC(=O)Nc1ccc(C(=O)O)nc1

ion formed: atom, proton affinity (kJ/mol)
CC(=O)Nc1ccc(C(=O)O)[nH+]c1: N, 935.8
CC(=O)Nc1ccc(C(O)=[OH+])nc1: O, 871.2
CC(=[OH+])Nc1ccc(C(=O)O)nc1: O, 838.1

COCC(=O)OCOC(C)=O

COCC(=[OH+])OCOC(C)=O: O, 858.0
COCC(=O)OCOC(C)=[OH+]: O, 852.1
C[OH+]CC(=O)OCOC(C)=O: O, 839.1
COCC(=O)[OH+]COC(C)=O: O, 795.1

CCC1CCC(OC(C)=O)C(C(C)C)C1

CCC1CCC(OC(C)=[OH+])C(C(C)C)C1: O, 856.8
CCC1CCC([OH+]C(C)=O)C(C(C)C)C1: O, 789.5

CC(=O)Nc1ccc(OC(C)=O)nn1

CC(=O)Nc1ccc(OC(C)=O)n[nH+]1: N, 949.8
CC(=O)Nc1ccc(OC(C)=O)[nH+]n1: N, 944.0
CC(=O)Oc1ccc(NC(C)=[OH+])nn1: O, 911.4

C#CCOC(=O)CC=O

C#CCOC(=[OH+])CC=O: O, 848.4

CN(C)c1cccc(S(=O)(=O)NCC(F)(F)F)c1

C[NH+](C)c1cccc(S(=O)(=O)NCC(F)(F)F)c1: N, 923.5
CN(C)c1cccc(S(=O)(=[OH+])NCC(F)(F)F)c1: O, 831.7